**Vibrations, computed (gas phase, harmonic)**

CC(=O)N[C@H]1CS[C@H](CNc2[nH]cc3c2CCCC3)[C@](F)(CN)C1, C17H27FN4OS:

Vibrational wavenumbers, cm⁻¹: 11, 23, 31, 42, 57, 64, 70, 76, 104, 113, 120, 152, 172, 189, 202, 216, 242, 256, 272, 290, 299, 312, 316, 332, 360, 373, 387, 411, 430, 449, 452, 481, 495, 506, 522, 549, 587, 607, 637, 648, 661, 668, 682, 702, 719, 734, 743, 785, 810, 833, 848, 852, 869, 871, 886, 919, 928, 941, 951, 977, 984, 1001, 1016, 1029, 1044, 1061, 1068, 1085, 1090, 1094, 1100, 1107, 1126, 1133, 1159, 1163, 1171, 1180, 1201, 1207, 1245, 1253, 1262, 1273, 1275, 1283, 1293, 1299, 1315, 1339, 1342, 1346, 1362, 1364, 1370, 1376, 1386, 1391, 1396, 1411, 1414, 1434, 1436, 1459, 1466, 1479, 1481, 1486, 1491, 1494, 1495, 1500, 1505, 1511, 1520, 1550, 1564, 1638, 1657, 1736, 2981, 3005, 3009, 3017, 3022, 3028, 3052, 3055, 3057, 3059, 3064, 3070, 3073, 3082, 3083, 3084, 3090, 3122, 3125, 3140, 3150, 3260, 3509, 3518, 3605, 3653, 3682
Zero-point energy: 1153 kJ/mol
Entropy at 298.15 K (vibrations below 60 cm^-1 counted as 60): 687.8 J/(mol K)
Rotational constants (GHz): 0.440, 0.102, 0.094

CC(=O)N[C@H]1CS[C@@H](CNc2[nH]cc3c2CCCC3)[C@@](F)(CN)C1, C17H27FN4OS:

Vibrational wavenumbers, cm⁻¹: 14, 33, 36, 43, 47, 67, 82, 100, 102, 126, 140, 145, 170, 190, 210, 219, 240, 271, 282, 299, 302, 308, 315, 336, 347, 370, 384, 386, 402, 429, 453, 474, 485, 492, 516, 551, 581, 600, 618, 625, 661, 667, 688, 695, 710, 729, 743, 775, 795, 832, 838, 855, 868, 891, 906, 929, 942, 963, 969, 976, 989, 1005, 1030, 1039, 1056, 1059, 1061, 1084, 1100, 1104, 1109, 1132, 1133, 1153, 1159, 1164, 1178, 1179, 1204, 1207, 1235, 1243, 1260, 1268, 1272, 1278, 1289, 1299, 1308, 1327, 1347, 1361, 1361, 1369, 1371, 1376, 1385, 1388, 1392, 1405, 1414, 1438, 1448, 1470, 1479, 1480, 1484, 1489, 1491, 1493, 1495, 1502, 1504, 1516, 1540, 1560, 1589, 1657, 1658, 1747, 2997, 3012, 3019, 3019, 3022, 3024, 3029, 3036, 3051, 3056, 3068, 3077, 3080, 3085, 3091, 3093, 3100, 3100, 3108, 3138, 3153, 3259, 3484, 3494, 3541, 3574, 3642
Zero-point energy: 1153 kJ/mol
Entropy at 298.15 K (vibrations below 60 cm^-1 counted as 60): 682.7 J/(mol K)
Rotational constants (GHz): 0.562, 0.096, 0.087

C#CCCC(=O)OC(=O)CO, C7H8O4:

Vibrational wavenumbers, cm⁻¹: 31, 43, 62, 83, 101, 113, 167, 243, 278, 302, 329, 333, 428, 502, 536, 562, 651, 652, 660, 748, 787, 885, 913, 977, 1038, 1048, 1078, 1110, 1130, 1195, 1200, 1261, 1307, 1319, 1322, 1413, 1465, 1467, 1488, 1498, 1809, 1881, 2180, 3026, 3062, 3071, 3080, 3099, 3118, 3464, 3773
Zero-point energy: 373 kJ/mol
Entropy at 298.15 K (vibrations below 60 cm^-1 counted as 60): 462.0 J/(mol K)
Rotational constants (GHz): 4.111, 0.389, 0.369